Vibrations, computed (isolated molecules, harmonic)

N[C@@](O)(CC(F)(F)F)[C@H]1CO1, C5H8F3NO2

Frequencies (harmonic, cm-1): 39, 73, 126, 150, 220, 266, 289, 311, 330, 358, 402, 414, 471, 522, 543, 569, 628, 693, 807, 839, 867, 877, 921, 929, 997, 1019, 1075, 1108, 1150, 1166, 1179, 1186, 1221, 1280, 1292, 1320, 1325, 1394, 1418, 1468, 1479, 1528, 1674, 3075, 3130, 3137, 3154, 3230, 3520, 3607, 3769
Zero-point energy: 89.4 kcal/mol
Entropy at 298.15 K (vibrations below 60 cm^-1 counted as 60): 423.6 J/(mol K)
Rotational constants (GHz): 2.225, 0.667, 0.629

N[C@@](O)(CC1CCC1)c1ccccc1, C12H17NO

Frequencies (harmonic, cm-1): 33, 48, 71, 106, 150, 189, 223, 250, 283, 325, 348, 360, 374, 415, 424, 478, 498, 563, 610, 626, 647, 715, 731, 779, 780, 800, 847, 868, 871, 911, 938, 944, 947, 973, 996, 998, 1009, 1018, 1044, 1050, 1060, 1098, 1127, 1136, 1164, 1175, 1193, 1198, 1202, 1230, 1252, 1258, 1267, 1270, 1294, 1301, 1326, 1350, 1360, 1403, 1421, 1473, 1480, 1482, 1490, 1517, 1530, 1630, 1649, 1657, 3021, 3047, 3051, 3064, 3066, 3085, 3109, 3118, 3130, 3179, 3187, 3198, 3204, 3209, 3494, 3588, 3812
Zero-point energy: 169.8 kcal/mol
Entropy at 298.15 K (vibrations below 60 cm^-1 counted as 60): 472.9 J/(mol K)
Rotational constants (GHz): 0.913, 0.568, 0.436

N[C@@](O)(C[C@H]1CO1)[C@@H]1CO1, C6H11NO3

Frequencies (harmonic, cm-1): 68, 94, 98, 172, 216, 276, 288, 340, 346, 388, 446, 466, 509, 575, 636, 744, 797, 842, 866, 877, 911, 928, 956, 991, 1046, 1087, 1100, 1102, 1160, 1162, 1168, 1173, 1178, 1208, 1235, 1270, 1289, 1297, 1353, 1412, 1459, 1466, 1481, 1532, 1536, 1664, 3043, 3108, 3112, 3136, 3158, 3167, 3206, 3236, 3495, 3583, 3758
Zero-point energy: 110.4 kcal/mol
Entropy at 298.15 K (vibrations below 60 cm^-1 counted as 60): 409.1 J/(mol K)
Rotational constants (GHz): 2.075, 1.076, 0.850

N[C@@](O)(C[C@H]1CO1)[C@H]1CO1, C6H11NO3

Frequencies (harmonic, cm-1): 62, 69, 119, 164, 222, 284, 313, 328, 352, 364, 392, 463, 505, 525, 638, 747, 797, 845, 871, 873, 918, 924, 952, 1002, 1021, 1085, 1101, 1109, 1157, 1162, 1165, 1180, 1183, 1205, 1241, 1273, 1289, 1302, 1373, 1399, 1458, 1466, 1482, 1529, 1535, 1649, 3044, 3111, 3112, 3129, 3163, 3178, 3207, 3231, 3500, 3595, 3812
Zero-point energy: 110.3 kcal/mol
Entropy at 298.15 K (vibrations below 60 cm^-1 counted as 60): 412.5 J/(mol K)
Rotational constants (GHz): 2.177, 0.958, 0.811

N[C@@](O)(C[C@H]1CO1)Oc1ccccc1, C10H13NO3

Frequencies (harmonic, cm-1): 25, 54, 62, 111, 164, 196, 225, 252, 298, 311, 348, 391, 420, 470, 478, 522, 551, 591, 625, 670, 704, 714, 750, 769, 795, 837, 852, 854, 881, 915, 928, 946, 988, 1003, 1007, 1020, 1047, 1065, 1097, 1111, 1125, 1170, 1172, 1177, 1187, 1197, 1248, 1260, 1311, 1315, 1348, 1365, 1384, 1454, 1470, 1486, 1507, 1527, 1534, 1634, 1644, 1651, 3064, 3116, 3132, 3138, 3182, 3189, 3201, 3210, 3233, 3249, 3524, 3617, 3630
Zero-point energy: 139.7 kcal/mol
Entropy at 298.15 K (vibrations below 60 cm^-1 counted as 60): 466.0 J/(mol K)
Rotational constants (GHz): 1.492, 0.409, 0.389

N[C@@](O)(C[C@@H]1CO1)c1ccc(C(F)(F)F)cc1, C11H12F3NO2

Frequencies (harmonic, cm-1): 10, 34, 42, 64, 109, 138, 173, 200, 231, 247, 274, 304, 332, 380, 397, 411, 413, 434, 451, 495, 507, 532, 586, 593, 611, 640, 643, 726, 769, 785, 798, 862, 866, 877, 900, 908, 944, 984, 994, 999, 1037, 1078, 1090, 1095, 1121, 1139, 1147, 1163, 1174, 1184, 1203, 1206, 1215, 1261, 1290, 1313, 1332, 1337, 1357, 1376, 1424, 1438, 1454, 1474, 1533, 1554, 1627, 1665, 1670, 3046, 3108, 3120, 3152, 3197, 3203, 3213, 3218, 3222, 3493, 3577, 3728
Zero-point energy: 140.0 kcal/mol
Entropy at 298.15 K (vibrations below 60 cm^-1 counted as 60): 520.6 J/(mol K)
Rotational constants (GHz): 0.929, 0.231, 0.213